Computed positions (Å), molecules relaxed and distorted. Atoms in the order of the SMILES, hydrogens last

NC(=O)NC(=O)Nc1ccc(N)cc1

Relaxed:
Positions:
N1 -1.249 -0.202 4.190
C2 -1.417 0.405 3.002
O3 -2.199 1.305 2.773
N4 -0.597 -0.064 1.960
C5 0.340 -1.072 2.001
O6 0.589 -1.736 2.997
N7 0.996 -1.286 0.822
C8 0.767 -0.614 -0.409
C9 1.199 0.698 -0.587
C10 0.967 1.360 -1.783
C11 0.315 0.713 -2.838
N12 0.142 1.352 -4.061
C13 -0.102 -0.609 -2.660
C14 0.112 -1.259 -1.454
H15 -0.587 -0.958 4.272
H16 -1.833 0.103 4.943
H17 -0.762 0.414 1.091
H18 1.616 -2.077 0.852
H19 1.718 1.199 0.220
H20 1.306 2.380 -1.909
H21 0.123 2.356 -4.014
H22 -0.608 0.990 -4.624
H23 -0.603 -1.124 -3.468
H24 -0.233 -2.275 -1.316

2.068 eV higher:
Positions:
N1 -1.202 -0.152 4.218
C2 -1.427 0.359 2.995
O3 -2.242 1.335 2.737
N4 -0.628 -0.084 1.985
C5 0.392 -1.061 2.032
O6 0.594 -1.725 2.992
N7 1.013 -1.360 0.809
C8 0.729 -0.616 -0.382
C9 1.249 0.766 -0.588
C10 0.935 1.320 -1.877
C11 0.349 0.637 -2.818
N12 0.156 1.411 -4.007
C13 -0.109 -0.639 -2.693
C14 0.088 -1.267 -1.462
H15 -0.551 -0.958 4.268
H16 -1.845 0.113 4.995
H17 -0.782 0.428 1.024
H18 1.606 -2.142 0.907
H19 1.739 1.196 0.269
H20 1.293 2.399 -1.936
H21 0.092 2.340 -3.989
H22 -0.525 1.054 -4.683
H23 -0.597 -1.122 -3.401
H24 -0.258 -2.187 -1.272

C[Si](C)(C)[C@@H]1CN1c1ccc(C(F)(F)F)cc1

2.171 eV higher:
Positions:
C1 3.612 -2.193 0.954
Si2 1.849 -2.065 0.115
C3 0.880 -3.613 0.502
C4 2.023 -1.816 -1.692
C5 0.864 -0.634 0.873
C6 -0.103 -0.783 1.972
N7 -0.533 -0.560 0.642
C8 -1.059 0.707 0.134
C9 -0.612 1.390 -0.903
C10 -1.193 2.581 -1.281
C11 -2.320 2.939 -0.698
C12 -2.929 4.256 -1.179
F13 -4.060 4.533 -0.448
F14 -2.079 5.319 -0.910
F15 -3.117 4.263 -2.432
C16 -2.772 2.317 0.470
C17 -2.163 1.087 0.839
H18 4.062 -3.083 0.487
H19 3.510 -2.389 2.015
H20 4.078 -1.237 0.662
H21 1.274 -4.542 0.021
H22 0.918 -3.940 1.514
H23 -0.136 -3.496 0.223
H24 0.904 -1.674 -2.119
H25 2.395 -2.647 -2.195
H26 2.554 -0.838 -1.866
H27 1.446 0.381 0.854
H28 -0.353 -1.678 2.413
H29 -0.256 0.059 2.600
H30 0.367 1.020 -1.383
H31 -0.787 2.940 -2.101
H32 -3.721 2.598 0.954
H33 -2.638 0.563 1.704

Relaxed:
Positions:
C1 3.554 -2.160 0.895
Si2 1.851 -2.082 0.137
C3 0.883 -3.633 0.499
C4 1.966 -1.793 -1.704
C5 0.926 -0.632 0.873
C6 -0.119 -0.777 1.938
N7 -0.518 -0.588 0.559
C8 -1.083 0.640 0.180
C9 -0.562 1.340 -0.913
C10 -1.165 2.510 -1.342
C11 -2.292 2.996 -0.684
C12 -2.904 4.278 -1.152
F13 -4.068 4.537 -0.551
F14 -2.100 5.329 -0.919
F15 -3.133 4.268 -2.473
C16 -2.815 2.307 0.402
C17 -2.213 1.130 0.833
H18 4.120 -3.008 0.506
H19 3.499 -2.269 1.979
H20 4.124 -1.255 0.679
H21 1.293 -4.482 -0.048
H22 0.907 -3.881 1.561
H23 -0.159 -3.509 0.201
H24 0.969 -1.687 -2.136
H25 2.463 -2.623 -2.208
H26 2.530 -0.886 -1.926
H27 1.405 0.346 0.878
H28 -0.338 -1.749 2.358
H29 -0.257 0.064 2.607
H30 0.311 0.953 -1.420
H31 -0.760 3.048 -2.188
H32 -3.690 2.684 0.910
H33 -2.623 0.583 1.670